Conformers (calculated, gas phase, atoms numbered as in the SMILES, hydrogens last, ±0.004 eV)

C=CO[C@H](/C=C/CC(=O)O)[S@@](C)=O

conformer: shape, ΔE (eV)
- 1: C1-C2-O3-C4 -168°; C2-O3-C4-C5 -167°; O3-C4-C5-C6 163°; C5-C6-C7-C8 -103°; C6-C7-C8-O9 -173°; hydrogen bond O10-H···O13 1.85 Å, 0.000
- 2: C1-C2-O3-C4 -168°; C2-O3-C4-C5 -164°; O3-C4-C5-C6 -3°; C5-C6-C7-C8 114°; C6-C7-C8-O9 -7°, 0.021
- 3: C1-C2-O3-C4 12°; C2-O3-C4-C5 -88°; O3-C4-C5-C6 4°; C5-C6-C7-C8 -123°; C6-C7-C8-O9 -3°, 0.028
- 4: C1-C2-O3-C4 -8°; C2-O3-C4-C5 -156°; O3-C4-C5-C6 6°; C5-C6-C7-C8 -126°; C6-C7-C8-O9 -10°, 0.034
- 5: C1-C2-O3-C4 10°; C2-O3-C4-C5 -87°; O3-C4-C5-C6 -1°; C5-C6-C7-C8 -118°; C6-C7-C8-O9 118°, 0.046

C=CO[C@H](/C=C\CC(=O)O)[S@](C)=O

- 1: C1-C2-O3-C4 -177°; C2-O3-C4-C5 -71°; O3-C4-C5-C6 155°; C5-C6-C7-C8 124°; C6-C7-C8-O9 102°; hydrogen bond O10-H···O13 1.73 Å, 0.000
- 2: C1-C2-O3-C4 2°; C2-O3-C4-C5 -74°; O3-C4-C5-C6 -38°; C5-C6-C7-C8 -127°; C6-C7-C8-O9 -101°; hydrogen bond O10-H···O13 1.74 Å, 0.004
- 3: C1-C2-O3-C4 -1°; C2-O3-C4-C5 -80°; O3-C4-C5-C6 160°; C5-C6-C7-C8 -90°; C6-C7-C8-O9 74°, 0.033
- 4: C1-C2-O3-C4 164°; C2-O3-C4-C5 -62°; O3-C4-C5-C6 -36°; C5-C6-C7-C8 -126°; C6-C7-C8-O9 -101°; hydrogen bond O10-H···O13 1.74 Å, 0.060
- 5: C1-C2-O3-C4 177°; C2-O3-C4-C5 -76°; O3-C4-C5-C6 150°; C5-C6-C7-C8 -76°; C6-C7-C8-O9 27°, 0.072

C=CO[C@H](/C=C\CC(=O)O)[S@@](C)=O

- 1: C1-C2-O3-C4 177°; C2-O3-C4-C5 -76°; O3-C4-C5-C6 158°; C5-C6-C7-C8 124°; C6-C7-C8-O9 101°; hydrogen bond O10-H···O13 1.72 Å, 0.000
- 2: C1-C2-O3-C4 4°; C2-O3-C4-C5 -75°; O3-C4-C5-C6 -38°; C5-C6-C7-C8 -126°; C6-C7-C8-O9 -97°; hydrogen bond O10-H···O13 1.74 Å, 0.037
- 3: C1-C2-O3-C4 177°; C2-O3-C4-C5 -79°; O3-C4-C5-C6 153°; C5-C6-C7-C8 -75°; C6-C7-C8-O9 27°, 0.098
- 4: C1-C2-O3-C4 -171°; C2-O3-C4-C5 -162°; O3-C4-C5-C6 158°; C5-C6-C7-C8 -143°; C6-C7-C8-O9 -10°, 0.099

C=CO[C@H](/C=C\CC(=O)O)[Si](C)(C)C

- 1: C1-C2-O3-C4 3°; C2-O3-C4-C5 -73°; O3-C4-C5-C6 -30°; C5-C6-C7-C8 -131°; C6-C7-C8-O9 3°, 0.000
- 2: C1-C2-O3-C4 3°; C2-O3-C4-C5 -73°; O3-C4-C5-C6 -27°; C5-C6-C7-C8 -146°; C6-C7-C8-O9 -3°, 0.002
- 3: C1-C2-O3-C4 1°; C2-O3-C4-C5 -73°; O3-C4-C5-C6 148°; C5-C6-C7-C8 -150°; C6-C7-C8-O9 -9°, 0.004
- 4: C1-C2-O3-C4 4°; C2-O3-C4-C5 -71°; O3-C4-C5-C6 -23°; C5-C6-C7-C8 115°; C6-C7-C8-O9 22°, 0.027
- 5: C1-C2-O3-C4 168°; C2-O3-C4-C5 -67°; O3-C4-C5-C6 -29°; C5-C6-C7-C8 -130°; C6-C7-C8-O9 0°, 0.036